## Dissociation curves, computed (gas phase, molecules kept rigid in the shapes that they have in contact, zero with the same shapes far apart, ±0.004 eV)

### c1ccoc1 and C1CCOC1, C···C

distance (Å): energy (eV)
3.10: -0.066
3.30: -0.127
3.50: -0.141
3.70: -0.134
3.90: -0.118
4.20: -0.091
4.50: -0.068
5.00: -0.042
5.50: -0.026
6.50: -0.011
7.50: -0.006
9.50: -0.002

### CSC[C@@H](N)O and Clc1ccccc1, S···C

3.18: -0.110
3.38: -0.213
3.58: -0.237
3.78: -0.223
3.98: -0.196
4.28: -0.151
4.58: -0.113
5.08: -0.067
5.58: -0.041
6.58: -0.017
7.58: -0.008
9.58: -0.002